Tautomeric equilibria (computed, gas phase, 298.15 K, machine-learned potential, ±0.5 kcal/mol)

tautomer A: tautomer B; ΔH (A to B) (kcal/mol); ΔG (A to B) (kcal/mol)
CC(C)(C)COC(O)C=N: CC(C)(C)COC(=O)CN; -21.8; -22.6
CC(C)(C)COC(O)=CN: CC(C)(C)COC(=O)CN; -26.0; -26.0
CCOC(O)=NCc1ccccc1: CCOC(=O)NCc1ccccc1; -19.5; -19.4
C=C(O)c1ccnc(CO)c1: CC(=O)c1ccnc(CO)c1; -10.6; -11.1